## Conformers (calculated, isolated molecules, atoms numbered as in the SMILES, hydrogens last, ±0.1 kcal/mol)

### CNc1ccc(Cl)cc1/N=N/C(=N\c1cnon1)c1nn[nH]n1

| conformer | shape | energy above the lowest (kcal/mol) |
| --- | --- | --- |
| 1 | C1-N2-C3-C4 -7°; C8-C9-N10-N11 13°; N10-N11-C12-N13 -57°; C12-N13-C14-C15 -123°; N11-C12-C19-N20 166°; hydrogen bond N2-H···N18 2.21 Å | 0.00 |
| 2 | C1-N2-C3-C4 -5°; C8-C9-N10-N11 8°; N10-N11-C12-N13 -42°; C12-N13-C14-C15 -73°; N11-C12-C19-N20 -14° | 0.50 |
| 3 | C1-N2-C3-C4 -11°; C8-C9-N10-N11 11°; N10-N11-C12-N13 -40°; C12-N13-C14-C15 116°; N11-C12-C19-N20 177° | 1.13 |
| 4 | C1-N2-C3-C4 -17°; C8-C9-N10-N11 -11°; N10-N11-C12-N13 -140°; C12-N13-C14-C15 -147°; N11-C12-C19-N20 -165° | 1.15 |

### O=C(CCCO)[C@H](O)[C@@H]1CO1

| conformer | shape | energy above the lowest (kcal/mol) |
| --- | --- | --- |
| 1 | O1-C2-C3-C4 41°; C2-C3-C4-C5 60°; C3-C4-C5-O6 56°; C4-C5-O6-H18 -119°; O1-C2-C7-O8 3°; hydrogen bond O6-H···O11 2.02 Å; hydrogen bond O8-H···O1 1.96 Å | 0.00 |
| 2 | O1-C2-C3-C4 -27°; C2-C3-C4-C5 -78°; C3-C4-C5-O6 50°; C4-C5-O6-H18 56°; O1-C2-C7-O8 -3°; hydrogen bond O8-H···O1 1.97 Å | 1.76 |
| 3 | O1-C2-C3-C4 -18°; C2-C3-C4-C5 -78°; C3-C4-C5-O6 52°; C4-C5-O6-H18 47°; O1-C2-C7-O8 -143°; hydrogen bond O6-H···O1 2.25 Å; hydrogen bond O8-H···O11 2.08 Å | 2.89 |
| 4 | O1-C2-C3-C4 -47°; C2-C3-C4-C5 -74°; C3-C4-C5-O6 52°; C4-C5-O6-H18 64°; O1-C2-C7-O8 11°; hydrogen bond O8-H···O1 2.00 Å | 2.96 |
| 5 | O1-C2-C3-C4 -5°; C2-C3-C4-C5 69°; C3-C4-C5-O6 -88°; C4-C5-O6-H18 41°; O1-C2-C7-O8 -163°; hydrogen bond O6-H···O1 1.89 Å; hydrogen bond O8-H···O11 2.13 Å | 3.75 |

### O=C[C@H](CBr)B(O)O

| conformer | shape | energy above the lowest (kcal/mol) |
| --- | --- | --- |
| 1 | O1-C2-C3-C4 161°; C2-C3-C4-Br5 -63°; C2-C3-B6-O7 163°; C3-B6-O7-H13 179°; C3-B6-O8-H14 3°; hydrogen bond O8-H···O1 1.93 Å | 0.00 |
| 2 | O1-C2-C3-C4 77°; C2-C3-C4-Br5 62°; C2-C3-B6-O7 27°; C3-B6-O7-H13 -4°; C3-B6-O8-H14 -177°; hydrogen bond O7-H···O1 1.95 Å | 1.63 |
| 3 | O1-C2-C3-C4 10°; C2-C3-C4-Br5 170°; C2-C3-B6-O7 -80°; C3-B6-O7-H13 177°; C3-B6-O8-H14 180° | 5.87 |
| 4 | O1-C2-C3-C4 -132°; C2-C3-C4-Br5 -69°; C2-C3-B6-O7 -5°; C3-B6-O7-H13 -179°; C3-B6-O8-H14 -179° | 7.27 |
| 5 | O1-C2-C3-C4 -146°; C2-C3-C4-Br5 61°; C2-C3-B6-O7 -169°; C3-B6-O7-H13 -180°; C3-B6-O8-H14 -179° | 7.52 |

### C[C@H]1CCN([C@H](C)c2ccc(OC(F)(F)F)c3ccccc23)C1

| conformer | shape | energy above the lowest (kcal/mol) |
| --- | --- | --- |
| 1 | C4-N5-C6-C7 -180°; N5-C6-C8-C9 -128°; C10-C11-O12-C13 -78°; C11-O12-C13-F14 -54° | 0.00 |
| 2 | C4-N5-C6-C7 -63°; N5-C6-C8-C9 -128°; C10-C11-O12-C13 -77°; C11-O12-C13-F14 -174° | 0.03 |
| 3 | C4-N5-C6-C7 -171°; N5-C6-C8-C9 30°; C10-C11-O12-C13 -78°; C11-O12-C13-F14 -54° | 0.13 |
| 4 | C4-N5-C6-C7 -55°; N5-C6-C8-C9 32°; C10-C11-O12-C13 -79°; C11-O12-C13-F14 -173° | 0.14 |
| 5 | C4-N5-C6-C7 -63°; N5-C6-C8-C9 -128°; C10-C11-O12-C13 39°; C11-O12-C13-F14 47° | 0.58 |